Bond dissociation enthalpies (computed, gas phase, 298.15 K, ±2 kJ/mol)

C=CC(=O)CC1CCC1

bond: radicals formed, bond dissociation enthalpy (kJ/mol)
C-C: C=C[C]=O + [CH2]C1CCC1, 347
C-C: [CH2]C(=O)C=C + [CH]1CCC1, 357
C-H: C=CC(=O)[CH]C1CCC1 + hydrogen atom ([H]), 379
C-C: vinyl radical ([CH]=C) + O=[C]CC1CCC1, 398
C-H: C=CC(=O)C[C]1CCC1 + hydrogen atom ([H]), 411
C-H: C=CC(=O)CC1C[CH]C1 + hydrogen atom ([H]), 419
C-H: C=CC(=O)CC1[CH]CC1 + hydrogen atom ([H]), 421
C-H: C=[C]C(=O)CC1CCC1 + hydrogen atom ([H]), 455
C-H: [CH]=CC(=O)CC1CCC1 + hydrogen atom ([H]), 462

C=CC(=O)CCC(=O)O

C-C: [CH2]C(=O)C=C + [CH2]C(=O)O, 343
C-C: C=C[C]=O + [CH2]CC(=O)O, 355
C-H: C=CC(=O)[CH]CC(=O)O + hydrogen atom ([H]), 389
C-C: [CH2]CC(=O)C=C + O=[C]O, 394
C-H: C=CC(=O)C[CH]C(=O)O + hydrogen atom ([H]), 399
C-C: vinyl radical ([CH]=C) + O=[C]CCC(=O)O, 404
C-H: C=[C]C(=O)CCC(=O)O + hydrogen atom ([H]), 453
C-O: C=CC(=O)CC[C]=O + hydroxyl radical ([OH]), 461
O-H: C=CC(=O)CCC([O])=O + hydrogen atom ([H]), 462
C-H: [CH]=CC(=O)CCC(=O)O + hydrogen atom ([H]), 464

C=CC(=O)CCC(C)=O

C-C: [CH2]C(=O)C=C + [CH2]C(C)=O, 338
C-C: [CH2]CC(=O)C=C + acetyl radical (C[C]=O), 358
C-C: C=C[C]=O + [CH2]CC(C)=O, 358
C-C: C=CC(=O)CC[C]=O + methyl radical ([CH3]), 360
C-H: C=CC(=O)[CH]CC(C)=O + hydrogen atom ([H]), 389
C-H: C=CC(=O)C[CH]C(C)=O + hydrogen atom ([H]), 391
C-C: vinyl radical ([CH]=C) + CC(=O)CC[C]=O, 404
C-H: [CH2]C(=O)CCC(=O)C=C + hydrogen atom ([H]), 405
C-H: C=[C]C(=O)CCC(C)=O + hydrogen atom ([H]), 453
C-H: [CH]=CC(=O)CCC(C)=O + hydrogen atom ([H]), 463

C=CC(=O)CCCl

C-C: [CH2]C(=O)C=C + [CH2]Cl, 348
C-C: C=C[C]=O + [CH2]CCl, 348
C-Cl: [CH2]CC(=O)C=C + chlorine atom ([Cl]), 354
C-H: C=CC(=O)[CH]CCl + hydrogen atom ([H]), 389
C-C: vinyl radical ([CH]=C) + O=[C]CCCl, 402
C-H: C=CC(=O)C[CH]Cl + hydrogen atom ([H]), 410
C-H: C=[C]C(=O)CCCl + hydrogen atom ([H]), 454
C-H: [CH]=CC(=O)CCCl + hydrogen atom ([H]), 463

C=CC(=O)CCl

C-Cl: [CH2]C(=O)C=C + chlorine atom ([Cl]), 317
C-C: C=C[C]=O + [CH2]Cl, 331
C-H: C=CC(=O)[CH]Cl + hydrogen atom ([H]), 373
C-C: vinyl radical ([CH]=C) + O=[C]CCl, 397
C-H: C=[C]C(=O)CCl + hydrogen atom ([H]), 450
C-H: [CH]=CC(=O)CCl + hydrogen atom ([H]), 465

C=CC(=O)COC(C)=O

C-C: C=C[C]=O + [CH2]OC(C)=O, 340
C-O: [CH2]C(=O)C=C + CC([O])=O, 340
C-H: C=CC(=O)[CH]OC(C)=O + hydrogen atom ([H]), 374
C-C: vinyl radical ([CH]=C) + CC(=O)OC[C]=O, 400
C-C: C=CC(=O)CO[C]=O + methyl radical ([CH3]), 403
C-H: [CH2]C(=O)OCC(=O)C=C + hydrogen atom ([H]), 413
C-O: C=CC(=O)C[O] + acetyl radical (C[C]=O), 416
C-H: C=[C]C(=O)COC(C)=O + hydrogen atom ([H]), 453
C-H: [CH]=CC(=O)COC(C)=O + hydrogen atom ([H]), 461

C=CC(=O)CP(C)C

C-P: [CH2]C(=O)C=C + C[P]C, 287
C-P: C=CC(=O)C[P]C + methyl radical ([CH3]), 308
C-C: C=C[C]=O + [CH2]P(C)C, 332
C-H: C=CC(=O)[CH]P(C)C + hydrogen atom ([H]), 372
C-C: vinyl radical ([CH]=C) + CP(C)C[C]=O, 396
C-H: [CH2]P(C)CC(=O)C=C + hydrogen atom ([H]), 410
C-H: C=[C]C(=O)CP(C)C + hydrogen atom ([H]), 451
C-H: [CH]=CC(=O)CP(C)C + hydrogen atom ([H]), 462

C=CC(=O)CS

C-S: [CH2]C(=O)C=C + sulfanyl radical ([SH]), 286
C-C: C=C[C]=O + [CH2]S, 320
C-H: C=CC(=O)[CH]S + hydrogen atom ([H]), 342
S-H: C=CC(=O)C[S] + hydrogen atom ([H]), 367
C-C: vinyl radical ([CH]=C) + O=[C]CS, 399
C-H: C=[C]C(=O)CS + hydrogen atom ([H]), 452
C-H: [CH]=CC(=O)CS + hydrogen atom ([H]), 463